Reaction enthalpies from bond strengths (computed, gas phase, 298.15 K, bond dissociation enthalpies in kcal/mol, from a machine-learned potential, ±0.5 kcal/mol)

OCCCCCCl + S (hydrogen sulfide) → SCCCCl + CCO (ethanol); broken C-C in OCCCCCCl 89.6, S-H in S (hydrogen sulfide) 90.9; formed C-S in SCCCCl 75.5, C-H in CCO (ethanol) 101.9; ΔH 180.5 - 177.4 = 3.1 kcal/mol